## Calculated bond dissociation enthalpies (gas phase, 298.15 K, ±0.03 eV)

### NC(=O)c1ccccc1-c1ccccc1

| bond | radicals formed | bond dissociation enthalpy (eV) |
| --- | --- | --- |
| C-H | NC(=O)c1[c]cccc1-c1ccccc1 + [H] (hydrogen atom) | 4.956 |
| C-C | NC(=O)c1[c]cccc1 + [c]1ccccc1 (phenyl radical) | 4.956 |
| C-H | NC(=O)c1c[c]ccc1-c1ccccc1 + [H] (hydrogen atom) | 4.905 |
| C-H | NC(=O)c1ccccc1-c1cc[c]cc1 + [H] (hydrogen atom) | 4.902 |
| C-H | NC(=O)c1ccccc1-c1[c]cccc1 + [H] (hydrogen atom) | 4.900 |
| C-H | NC(=O)c1ccc[c]c1-c1ccccc1 + [H] (hydrogen atom) | 4.898 |
| C-H | NC(=O)c1ccccc1-c1c[c]ccc1 + [H] (hydrogen atom) | 4.892 |
| C-H | NC(=O)c1cc[c]cc1-c1ccccc1 + [H] (hydrogen atom) | 4.892 |
| N-H | [NH]C(=O)c1ccccc1-c1ccccc1 + [H] (hydrogen atom) | 4.809 |
| C-C | N[C]=O + [c]1ccccc1-c1ccccc1 | 4.275 |
| C-N | [NH2] (amino radical) + O=[C]c1ccccc1-c1ccccc1 | 4.229 |

### C#Cc1c[nH]c2cc(C(C)C)ccc12

| bond | radicals formed | bond dissociation enthalpy (eV) |
| --- | --- | --- |
| C-C | [C]#C + CC(C)c1ccc2[c]c[nH]c2c1 | 6.431 |
| C-H | [C]#Cc1c[nH]c2cc(C(C)C)ccc12 + [H] (hydrogen atom) | 5.377 |
| C-H | C#Cc1[c][nH]c2cc(C(C)C)ccc12 + [H] (hydrogen atom) | 5.208 |
| C-H | C#Cc1c[nH]c2cc(C(C)C)c[c]c12 + [H] (hydrogen atom) | 4.934 |
| C-H | C#Cc1c[nH]c2[c]c(C(C)C)ccc12 + [H] (hydrogen atom) | 4.912 |
| C-H | C#Cc1c[nH]c2cc(C(C)C)[c]cc12 + [H] (hydrogen atom) | 4.873 |
| C-H | C#Cc1c[nH]c2cc(C([CH2])C)ccc12 + [H] (hydrogen atom) | 4.401 |
| C-C | C#Cc1c[nH]c2c[c]ccc12 + C[CH]C (isopropyl radical) | 4.376 |
| N-H | C#CC1=C[N]c2cc(C(C)C)ccc21 + [H] (hydrogen atom) | 3.812 |
| C-H | C#Cc1c[nH]c2cc([C](C)C)ccc12 + [H] (hydrogen atom) | 3.746 |
| C-C | C#Cc1c[nH]c2cc([CH]C)ccc12 + [CH3] (methyl radical) | 3.284 |